Tautomers, calculated (gas phase, 298.15 K, ±2 kJ/mol)

tautomer A: tautomer B | ΔH (A to B) (kJ/mol) | ΔG (A to B) (kJ/mol)
- CC(=O)NN1CCC(C#N)C1: CC(O)=NN1CCC(C#N)C1 | 18.1 | 20.7
- CC(=O)NN1CCC(C#N)C1: C=C(O)NN1CCC(C#N)C1 | 97.6 | 100.1
- CC(=O)NN1CCC(C(C)(C)C)C1: C=C(O)NN1CCC(C(C)(C)C)C1 | 91.2 | 95.6
- CC(=O)NN1CCC(C(C)(C)C)C1: CC(O)=NN1CCC(C(C)(C)C)C1 | 17.7 | 21.2
- CC(=O)NN1CCC(C(F)(F)F)C1: CC(O)=NN1CCC(C(F)(F)F)C1 | 16.5 | 18.8
- CC(=O)NN1CCC(C(F)(F)F)C1: C=C(O)NN1CCC(C(F)(F)F)C1 | 92.2 | 95.0
- CC(=O)NN1CCC(C)C1: CC(O)=NN1CCC(C)C1 | 17.4 | 18.8
- CC(=O)NN1CCC(C)C1: C=C(O)NN1CCC(C)C1 | 90.5 | 92.8